**Computed reaction thermochemistry (isolated molecules, 298.15 K, machine-learned potential, ±3 kJ/mol)**

reaction: ΔH (kJ/mol) | Gibbs energy of reaction (kJ/mol)
N#CCC=CC[N+](=O)[O-] + hydrogen chloride (Cl) → N#CCCC(Cl)C[N+](=O)[O-]: -63.8 | -17.1
N#CCC=CC[N+](=O)[O-] + methane (C) → acetonitrile (CC#N) + CC=CC[N+](=O)[O-]: -3.8 | -9.7
N#CCC=CC[N+](=O)[O-] + methane (C) → C=CCC#N + CC[N+](=O)[O-]: 8.8 | 0.5
N#CCC=CC[N+](=O)[O-] + chlorine (ClCl) → N#CC(Cl)C=CC[N+](=O)[O-] + hydrogen chloride (Cl): -93.5 | -90.9
NC(=O)CC=CCBr + hydrogen bromide (Br) → NC(=O)CCC(Br)CBr: -72.0 | -25.1
NC(=O)CC=CCBr + hydrogen bromide (Br) → NC(=O)CC(Br)CCBr: -73.2 | -23.5
NC(=O)CC=CCBr + bromine (BrBr) → NC(=O)CC(Br)C(Br)CBr: -117.3 | -66.4
NC(=O)CC=CCBr + methane (C) → bromomethane (CBr) + CC=CCC(N)=O: 16.3 | 9.4
NC(=O)CC=CCC(N)=O + 1,3-butadiene (C=CC=C) → NC(=O)CC1CC=CCC1CC(N)=O: -165.3 | -99.7
NC(=O)CC=CCC(N)=O + hydrogen bromide (Br) → NC(=O)CCC(Br)CC(N)=O: -69.9 | -20.4
NC(=O)CC=CCC(N)=O + chlorine (ClCl) → NC(=O)CC=CC(Cl)C(N)=O + hydrogen chloride (Cl): -119.5 | -113.5
NC(=O)CC=CCC(N)=O + hydrogen chloride (Cl) → NC(=O)CCC(Cl)CC(N)=O: -67.8 | -17.8
NC(=O)CC=CCCO → NC(=O)CC=CCC=O + hydrogen ([H][H]): 72.7 | 36.1
NC(=O)CC=CCCO + water (O) → NC(=O)CCC(O)CCO: -49.7 | 1.8
NC(=O)CC=CCCO + hydrogen chloride (Cl) → NC(=O)CCC(Cl)CCO: -72.7 | -24.2
NC(=O)CC=CCCO + bromine (BrBr) → NC(=O)CC(Br)C(Br)CCO: -117.6 | -69.4
NC(=O)CC=CC[N+](=O)[O-] + bromine (BrBr) → NC(=O)CC(Br)C(Br)C[N+](=O)[O-]: -108.4 | -55.8
NC(=O)CC=CC[N+](=O)[O-] + water (O) → NC(=O)CCC(O)C[N+](=O)[O-]: -53.6 | -4.1
NC(=O)CC=CC[N+](=O)[O-] + water (O) → NC(=O)CC(O)CC[N+](=O)[O-]: -60.8 | -12.3
NC(=O)CC=CC[N+](=O)[O-] + methane (C) → CC=CCC(N)=O + nitromethane (C[N+](=O)[O-]): 16.7 | 2.8
NCC=CCON=O + hydrogen bromide (Br) → NCC(Br)CCON=O: -82.8 | -34.0
NCC=CCON=O + chlorine (ClCl) → NCC=CC(Cl)ON=O + hydrogen chloride (Cl): -125.6 | -123.6
NCC=CCON=O + hydrogen ([H][H]) → NCCCCON=O: -123.5 | -85.0
NCC=CCON=O + hydrogen chloride (Cl) → NCCC(Cl)CON=O: -69.1 | -21.9
NCC=CCO[N+](=O)[O-] + bromine (BrBr) → NCC(Br)C(Br)CO[N+](=O)[O-]: -118.8 | -69.2
NCC=CCO[N+](=O)[O-] + hydrogen ([H][H]) → NCCCCO[N+](=O)[O-]: -122.8 | -84.8
NCC=CCO[N+](=O)[O-] + methane (C) → CC=CCO[N+](=O)[O-] + methylamine (CN): 16.4 | 7.6
NCC=CCO[N+](=O)[O-] + methane (C) → C=CCN + ethyl nitrate (CCO[N+](=O)[O-]): 14.9 | 6.9
NCCC=CCC=O + hydrogen cyanide (C#N) → N#CC(O)CC=CCCN: -68.9 | -20.3
NCCC=CCC=O + hydrogen chloride (Cl) → NCCCC(Cl)CC=O: -58.4 | -17.2
NCCC=CCC=O + water (O) → NCCC=CCC(O)O: -31.6 | 12.8
NCCC=CCC=O + chlorine (ClCl) → NCCC=CC(Cl)C=O + hydrogen chloride (Cl): -117.2 | -115.1